Calculated electron affinities of radicals (isolated molecules, 298.15 K, ±0.4 kcal/mol):

| radical | anion | electron affinity (kcal/mol) |
| --- | --- | --- |
| N#C[C](N)CC1CC1 | N#C[C-](N)CC1CC1 | 20.6 |
| N#CC([NH])CC1CC1 | N#CC([NH-])CC1CC1 | 38.8 |
| N#C[C](N)CCO | N#C[C-](N)CCO | 29.4 |
| N#CC([NH])CCO | N#CC([NH-])CCO | 53.3 |
| N#CC(N)CC[O] | N#CC(N)CC[O-] | 60.6 |
| N#CC([NH])COC(F)(F)F | N#CC([NH-])COC(F)(F)F | 50.9 |